Proton affinities, computed (isolated molecules, 298.15 K, from a machine-learned potential, ±2 kJ/mol)

CSCS(=O)(=O)NCO

| ion formed | atom | proton affinity (kJ/mol) |
| --- | --- | --- |
| C[SH+]CS(=O)(=O)NCO | S | 817.4 |
| CSCS(=O)(=[OH+])NCO | O | 806.1 |
| CSCS(=O)(=O)NC[OH2+] | O | 805.7 |

CSCS(=O)(=O)NCS

| ion formed | atom | proton affinity (kJ/mol) |
| --- | --- | --- |
| CSCS(=O)(=[OH+])NCS | O | 812.8 |
| CSCS(=O)(=O)NC[SH2+] | S | 803.9 |
| C[SH+]CS(=O)(=O)NCS | S | 803.9 |

N#CCNS(=O)(=O)CN

| ion formed | atom | proton affinity (kJ/mol) |
| --- | --- | --- |
| N#CCNS(=O)(=O)C[NH3+] | N | 876.9 |
| N#CCNS(=O)(=[OH+])CN | O | 794.7 |
| [NH+]#CCNS(=O)(=O)CN | N | 793.0 |

N#CCNS(=O)(=O)CO

| ion formed | atom | proton affinity (kJ/mol) |
| --- | --- | --- |
| [NH+]#CCNS(=O)(=O)CO | N | 780.7 |
| N#CCNS(=O)(=[OH+])CO | O | 770.7 |
| N#CCNS(=O)(=O)C[OH2+] | O | 765.3 |

N#CCNS(=O)(=O)CS

| ion formed | atom | proton affinity (kJ/mol) |
| --- | --- | --- |
| [NH+]#CCNS(=O)(=O)CS | N | 771.0 |
| N#CCNS(=O)(=[OH+])CS | O | 770.0 |
| N#CCNS(=O)(=O)C[SH2+] | S | 751.5 |

N#CCS(=O)(=O)NCF

| ion formed | atom | proton affinity (kJ/mol) |
| --- | --- | --- |
| [NH+]#CCS(=O)(=O)NCF | N | 763.9 |
| N#CCS(=O)(=[OH+])NCF | O | 735.0 |